Computed vibrations (gas phase, harmonic)

N#Cc1ccc(CO/C=C\B(O)O)cc1, C10H10BNO3:

Harmonic vibrations (cm^-1): 12, 23, 47, 79, 105, 117, 158, 220, 247, 296, 315, 331, 387, 406, 425, 448, 522, 548, 558, 571, 650, 672, 688, 701, 715, 734, 792, 800, 830, 842, 859, 962, 967, 980, 995, 1032, 1039, 1057, 1103, 1127, 1142, 1198, 1218, 1226, 1238, 1303, 1317, 1338, 1347, 1398, 1426, 1445, 1462, 1501, 1549, 1615, 1663, 1677, 2282, 3034, 3103, 3147, 3179, 3195, 3201, 3211, 3215, 3811, 3858
Zero-point energy: 119.6 kcal/mol
Entropy at 298.15 K (vibrations below 60 cm^-1 counted as 60): 496.0 J/(mol K)
Rotational constants (GHz): 1.237, 0.260, 0.230

CO[C@H]1CC[C@@H](c2ccco2)C1, C10H14O2:

Harmonic vibrations (cm^-1): 22, 41, 103, 115, 140, 209, 239, 294, 306, 382, 416, 494, 504, 610, 650, 683, 744, 776, 815, 821, 858, 874, 898, 912, 944, 974, 982, 993, 1022, 1032, 1088, 1105, 1122, 1148, 1170, 1182, 1186, 1210, 1214, 1238, 1258, 1268, 1289, 1316, 1331, 1342, 1353, 1383, 1402, 1431, 1478, 1483, 1487, 1502, 1506, 1518, 1553, 1641, 2997, 3007, 3017, 3045, 3051, 3055, 3065, 3111, 3118, 3123, 3138, 3259, 3271, 3292
Zero-point energy: 141.0 kcal/mol
Entropy at 298.15 K (vibrations below 60 cm^-1 counted as 60): 436.4 J/(mol K)
Rotational constants (GHz): 2.714, 0.456, 0.418

FC(F)(F)c1cccc2n[nH]cc12, C8H5F3N2:

Harmonic vibrations (cm^-1): 25, 110, 143, 205, 250, 321, 344, 349, 458, 512, 549, 558, 607, 616, 647, 664, 691, 739, 743, 792, 823, 860, 929, 950, 975, 991, 1054, 1081, 1152, 1166, 1189, 1208, 1236, 1296, 1346, 1366, 1415, 1432, 1477, 1512, 1557, 1622, 1679, 3195, 3213, 3219, 3279, 3663
Zero-point energy: 77.5 kcal/mol
Entropy at 298.15 K (vibrations below 60 cm^-1 counted as 60): 405.3 J/(mol K)
Rotational constants (GHz): 1.395, 0.689, 0.501

CC(C)c1ccc(Br)o1, C7H9BrO:

Harmonic vibrations (cm^-1): 46, 107, 119, 197, 226, 251, 292, 328, 371, 397, 490, 613, 654, 705, 796, 846, 893, 936, 940, 967, 975, 1024, 1072, 1140, 1150, 1192, 1226, 1264, 1339, 1341, 1389, 1403, 1424, 1495, 1500, 1510, 1517, 1557, 1648, 3039, 3041, 3054, 3117, 3121, 3123, 3126, 3260, 3280
Zero-point energy: 90.8 kcal/mol
Entropy at 298.15 K (vibrations below 60 cm^-1 counted as 60): 405.4 J/(mol K)
Rotational constants (GHz): 2.541, 0.547, 0.498

C[Si](C)(C)CSCC(N)=O, C6H15NOSSi:

Harmonic vibrations (cm^-1): 14, 37, 42, 91, 99, 143, 162, 162, 182, 183, 190, 226, 237, 259, 295, 310, 429, 510, 561, 601, 661, 672, 677, 679, 709, 714, 769, 781, 801, 813, 865, 871, 876, 880, 917, 1092, 1100, 1152, 1197, 1259, 1290, 1292, 1299, 1372, 1438, 1442, 1457, 1459, 1460, 1470, 1470, 1477, 1608, 1765, 3020, 3027, 3028, 3029, 3065, 3077, 3109, 3111, 3112, 3114, 3114, 3116, 3131, 3585, 3730
Zero-point energy: 128.5 kcal/mol
Entropy at 298.15 K (vibrations below 60 cm^-1 counted as 60): 512.6 J/(mol K)
Rotational constants (GHz): 1.704, 0.461, 0.440

c1cncc(/N=N/[C@H]2CNCc3nnsc32)c1, C10H10N6S:

Harmonic vibrations (cm^-1): 16, 32, 46, 84, 104, 155, 202, 232, 266, 297, 315, 378, 402, 425, 447, 469, 527, 545, 566, 583, 627, 643, 661, 711, 716, 747, 778, 827, 847, 887, 950, 952, 975, 988, 1004, 1013, 1027, 1041, 1056, 1090, 1123, 1133, 1171, 1192, 1215, 1220, 1228, 1275, 1282, 1294, 1312, 1327, 1353, 1360, 1385, 1407, 1456, 1486, 1495, 1500, 1507, 1554, 1568, 1624, 1635, 3035, 3044, 3050, 3112, 3114, 3179, 3185, 3205, 3220, 3526
Zero-point energy: 127.8 kcal/mol
Entropy at 298.15 K (vibrations below 60 cm^-1 counted as 60): 494.5 J/(mol K)
Rotational constants (GHz): 0.973, 0.209, 0.186